## Calculated tautomers (gas phase, 298.15 K, ±1 kcal/mol)

tautomer A: tautomer B; ΔH (A to B) (kcal/mol); ΔG (A to B) (kcal/mol)
O=C(OCCl)c1cc(C(n2ccnc2[N+](=O)[O-])=[N+]([O-])O)ccn1: O=C(OCCl)c1cc(C(n2ccnc2[N+](=O)[O-])[N+](=O)[O-])ccn1; -9.6; -9.5